Computed reaction enthalpies from bond strengths (isolated molecules, 298.15 K, bond dissociation enthalpies in kJ/mol, ±2 kJ/mol):

O=C(O)c1cscc1F + [H][H] → O=CO + Fc1ccsc1
Broken: C-C in O=C(O)c1cscc1F 454.4, H-H in [H][H] 435.4
Formed: C-H in O=CO 411.6, C-H in Fc1ccsc1 490.4
ΔH = 889.8 - 902.0 = -12.2 kJ/mol

O=C(O)c1cscc1O + [H][H] → Oc1ccsc1 + O=CO
Broken: C-C in O=C(O)c1cscc1O 483.3, H-H in [H][H] 435.4
Formed: C-H in Oc1ccsc1 485.7, C-H in O=CO 411.6
ΔH = 918.7 - 897.3 = 21.4 kJ/mol

O=C(O)c1cscc1S + [H][H] → S + O=C(O)c1ccsc1
Broken: S-C in O=C(O)c1cscc1S 383.7, H-H in [H][H] 435.4
Formed: S-H in S 380.5, C-H in O=C(O)c1ccsc1 489.8
ΔH = 819.1 - 870.3 = -51.2 kJ/mol